Vibrations of C#C[C@H]1C[C@@H](N[C@]2(NN)S[C@H]3S[C@H]3[C@@H]2C(F)F)CN1, C11H16F2N4S2 (computed, isolated molecules, harmonic)

Frequencies (harmonic, cm-1): 24, 39, 57, 73, 80, 107, 126, 158, 172, 189, 204, 211, 222, 255, 281, 302, 312, 329, 367, 376, 390, 422, 458, 468, 528, 532, 566, 584, 620, 639, 642, 660, 689, 709, 728, 735, 756, 782, 797, 821, 864, 906, 934, 947, 957, 970, 988, 998, 1001, 1041, 1054, 1076, 1090, 1097, 1116, 1121, 1138, 1144, 1161, 1172, 1215, 1232, 1240, 1263, 1274, 1280, 1292, 1301, 1321, 1324, 1350, 1356, 1368, 1370, 1385, 1432, 1464, 1481, 1502, 1527, 1538, 1660, 2166, 3028, 3050, 3071, 3078, 3126, 3139, 3148, 3182, 3193, 3208, 3438, 3456, 3462, 3529, 3552, 3572
Zero-point energy: 174.1 kcal/mol
Entropy at 298.15 K (vibrations below 60 cm^-1 counted as 60): 579.9 J/(mol K)
Rotational constants (GHz): 0.510, 0.236, 0.206